Bond lengths and angles (computed, gas phase, atoms numbered as in the SMILES, hydrogens last)

**O=C(NOC(F)(F)F)Nc1ccncc1**

bond: length (Å)
O1=C2: 1.208
C2-N3: 1.417
N3-O4: 1.420
O4-C5: 1.371
C5-F6: 1.321
C5-F7: 1.326
C5-F8: 1.318
C2-N9: 1.357
N9-C10: 1.400
C10:C11: 1.391
C11:C12: 1.391
C12:N13: 1.334
N13:C14: 1.336
C14:C15: 1.385
C15:C10: 1.394

angle: value (degrees)
O1-C2-N3: 117.9
O1-C2-N9: 127.5
N3-C2-N9: 114.4
C2-N3-O4: 114.2
N3-O4-C5: 108.9
O4-C5-F6: 112.2
O4-C5-F7: 111.8
O4-C5-F8: 106.0
F6-C5-F7: 108.3
F6-C5-F8: 109.5
F7-C5-F8: 109.1
C2-N9-C10: 126.8
N9-C10-C11: 124.2
N9-C10-C15: 117.5

**O=C(NOc1ccccc1)NC1CCC1**

bond: length (Å)
O1=C2: 1.215
C2-N3: 1.413
N3-O4: 1.411
O4-C5: 1.385
C5:C6: 1.386
C6:C7: 1.394
C7:C8: 1.388
C8:C9: 1.392
C9:C10: 1.387
C2-N11: 1.350
N11-C12: 1.436
C12-C13: 1.541
C13-C14: 1.545
C14-C15: 1.545
C10:C5: 1.391
C15-C12: 1.542

angle: value (degrees)
O1-C2-N3: 118.7
O1-C2-N11: 126.3
N3-C2-N11: 114.9
C2-N3-O4: 114.1
N3-O4-C5: 113.0
O4-C5-C6: 124.1
O4-C5-C10: 114.4
C6-C5-C10: 121.4
C5-C6-C7: 118.5
C6-C7-C8: 121.0
C7-C8-C9: 119.4
C8-C9-C10: 120.4
C9-C10-C5: 119.2
C2-N11-C12: 122.2

**O=C(NS)NCO**

bond: length (Å)
O1=C2: 1.220
C2-N3: 1.384
N3-S4: 1.675
C2-N5: 1.360
N5-C6: 1.445
C6-O7: 1.403

angle: value (degrees)
O1-C2-N3: 120.2
O1-C2-N5: 123.1
N3-C2-N5: 116.6
C2-N3-S4: 126.7
C2-N5-C6: 116.6
N5-C6-O7: 113.5